Computed electron affinities of radicals (isolated molecules, 298.15 K, from a machine-learned potential, ±0.6 kcal/mol)

radical: anion | electron affinity (kcal/mol)
COC(=O)[CH]SC12CCCC1(OC(F)(F)F)CC(NN)C2: COC(=O)[CH-]SC12CCCC1(OC(F)(F)F)CC(NN)C2 | 52.5
COC(=O)CSC12CCCC1(OC(F)(F)F)CC([N]N)C2: COC(=O)CSC12CCCC1(OC(F)(F)F)CC([N-]N)C2 | 18.9
COC(=O)CSC12CCCC1(OC(F)(F)F)CC(N[NH])C2: COC(=O)CSC12CCCC1(OC(F)(F)F)CC(N[NH-])C2 | 9.3
C=C(C)CC([O])(C#N)C(F)F: C=C(C)CC([O-])(C#N)C(F)F | 81.2
[CH2]C(=O)OCCCCCCl: [CH2-]C(=O)OCCCCCCl | 47.2
CCC([O])(CC(F)(F)F)OC: CCC([O-])(CC(F)(F)F)OC | 67.6
NC(=O)c1ccc(Br)cc1C([O])=O: NC(=O)c1ccc(Br)cc1C(=O)[O-] | 103.9